## Calculated tautomers (gas phase, 298.15 K, ±1.4 kJ/mol)

| tautomer A | tautomer B | ΔH (A to B) (kJ/mol) | ΔG (A to B) (kJ/mol) |
| --- | --- | --- | --- |
| COCC(=O)CBr | COCC(O)=CBr | 29.2 | 30.1 |
| COCC(=O)CBr | COC=C(O)CBr | 23.4 | 23.0 |